Computed conformers of FC(F)(F)[C@H]1CC[C@@](C#Cc2ccccc2)(CCl)CS1 (gas phase, atoms numbered as in the SMILES, hydrogens last, machine-learned potential, ±0.1 kcal/mol)

| conformer | shape | energy above the lowest (kcal/mol) |
| --- | --- | --- |
| 1 | F1-C2-C5-C6 52°; C7-C8-C17-Cl18 61°; C2 on C5 axial; C9 on C8 axial; C17 on C8 equatorial | 0.00 |
| 2 | F1-C2-C5-C6 51°; C7-C8-C17-Cl18 -61°; C2 on C5 axial; C9 on C8 axial; C17 on C8 equatorial | 0.48 |
| 3 | F1-C2-C5-C6 59°; C7-C8-C17-Cl18 -179°; C2 on C5 equatorial; C9 on C8 equatorial; C17 on C8 axial | 0.99 |
| 4 | F1-C2-C5-C6 176°; C7-C8-C17-Cl18 58° | 3.20 |
| 5 | F1-C2-C5-C6 56°; C7-C8-C17-Cl18 57° | 3.33 |